Heats of reaction, computed (gas phase, 298.15 K, from a machine-learned potential, ±0.03 eV):

reaction: reaction enthalpy (eV), Gibbs energy of reaction (eV)
- C[Si](C)(C)C1CC1C=CC1CC1 + Br ⇌ C[Si](C)(C)C1CC1C(Br)CC1CC1: -0.784, -0.301
- C[Si](C)(C)C1CC1C=CC1CC1 + Cl ⇌ C[Si](C)(C)C1CC1C(Cl)CC1CC1: -0.684, -0.194